## Reaction thermochemistry, computed (gas phase, 298.15 K, from a machine-learned potential, ±0.6 kcal/mol)

| reaction | type | ΔH (kcal/mol) | ΔG (kcal/mol) |
| --- | --- | --- | --- |
| CC + COC1CC(C)CO1 ⇌ CCC1COC(OC)C1 + C | reverse of the exchange of groups with methane | -2.7 | -1.9 |
| CN(C)C1(Cl)CC(F)CO1 + Cl ⇌ CN(C)C1CC(F)CO1 + ClCl | reverse of the chlorination of a saturated carbon | 37.4 | 37.0 |
| CN(C)C1OCC(N)C1Cl + Cl ⇌ CN(C)C1CC(N)CO1 + ClCl | reverse of the chlorination of a saturated carbon | 29.8 | 29.2 |
| CN(C)C1CC(=O)CO1 + [H][H] ⇌ CN(C)C1CC(O)CO1 | reverse of the loss of hydrogen from the alcohol | -16.9 | -7.8 |
| CN(CCl)C1CCOC1 + Cl ⇌ CN(C)C1CCOC1 + ClCl | reverse of the chlorination of a saturated carbon | 34.2 | 33.4 |
| CN(CCl)C1COC(F)C1 + Cl ⇌ CN(C)C1COC(F)C1 + ClCl | reverse of the chlorination of a saturated carbon | 33.4 | 33.0 |
| CN(CCl)C1COC(N)C1 + Cl ⇌ CN(C)C1COC(N)C1 + ClCl | reverse of the chlorination of a saturated carbon | 34.3 | 33.9 |
| CC1CCOC1 + COC=O ⇌ COC(=O)C1CCOC1 + C | reverse of the exchange of groups with methane | -9.0 | -6.7 |
| CN=CC1COC(OC)C1 + O ⇌ COC1CC(C=O)CO1 + CN | reverse of the imine formation with methylamine | 5.0 | 3.7 |
| COC1CC(Cl)C(Cl)O1 + Cl ⇌ COC1CC(Cl)CO1 + ClCl | reverse of the chlorination of a saturated carbon | 32.8 | 32.2 |
| COC1CC(N)C(Cl)O1 + Cl ⇌ COC1CC(N)CO1 + ClCl | reverse of the chlorination of a saturated carbon | 32.9 | 31.8 |
| COC1COCC1Cl + Cl ⇌ COC1CCOC1 + ClCl | reverse of the chlorination of a saturated carbon | 29.8 | 29.3 |